Conformers (calculated, gas phase, atoms numbered as in the SMILES, hydrogens last, ±0.4 kJ/mol)

O=C(OCc1ccccc1)C(O)O:

conformer: shape | energy above the lowest (kJ/mol)
1: O1-C2-O3-C4 5°; C2-O3-C4-C5 79°; O3-C4-C5-C6 -109°; O1-C2-C11-O12 21°; C2-C11-O12-H22 -31°; hydrogen bond O12-H···O1 2.17 Å | 0.00
2: O1-C2-O3-C4 5°; C2-O3-C4-C5 79°; O3-C4-C5-C6 71°; O1-C2-C11-O12 23°; C2-C11-O12-H22 -20°; hydrogen bond O12-H···O1 2.09 Å | 0.50
3: O1-C2-O3-C4 -3°; C2-O3-C4-C5 -178°; O3-C4-C5-C6 75°; O1-C2-C11-O12 98°; C2-C11-O12-H22 -177°; hydrogen bond O13-H···O1 2.20 Å | 1.22
4: O1-C2-O3-C4 0°; C2-O3-C4-C5 87°; O3-C4-C5-C6 83°; O1-C2-C11-O12 97°; C2-C11-O12-H22 -71°; hydrogen bond O13-H···O1 2.10 Å | 1.27
5: O1-C2-O3-C4 3°; C2-O3-C4-C5 171°; O3-C4-C5-C6 127°; O1-C2-C11-O12 20°; C2-C11-O12-H22 -32°; hydrogen bond O12-H···O1 2.18 Å | 1.37

O=C(OCc1ccccc1)[C@@H](O)[N+](=O)[O-]:

1: O1-C2-O3-C4 -8°; C2-O3-C4-C5 -78°; O3-C4-C5-C6 110°; O1-C2-C11-O12 -11°; C2-C11-O12-H24 25°; hydrogen bond O12-H···O1 2.14 Å | 0.00
2: O1-C2-O3-C4 -7°; C2-O3-C4-C5 -81°; O3-C4-C5-C6 -74°; O1-C2-C11-O12 -15°; C2-C11-O12-H24 28°; hydrogen bond O12-H···O1 2.15 Å | 0.11
3: O1-C2-O3-C4 1°; C2-O3-C4-C5 86°; O3-C4-C5-C6 -97°; O1-C2-C11-O12 -8°; C2-C11-O12-H24 23°; hydrogen bond O12-H···O1 2.13 Å | 0.79
4: O1-C2-O3-C4 -3°; C2-O3-C4-C5 -176°; O3-C4-C5-C6 74°; O1-C2-C11-O12 -11°; C2-C11-O12-H24 24°; hydrogen bond O12-H···O1 2.13 Å | 3.33

O=C[C@@H](O)C(=O)OCBr:

1: O1-C2-C3-O4 1°; C2-C3-O4-H12 4°; C2-C3-C5-O6 72°; C3-C5-O7-C8 176°; C5-O7-C8-Br9 -83°; hydrogen bond O4-H···O1 2.05 Å | 0.00
2: O1-C2-C3-O4 1°; C2-C3-O4-H12 2°; C2-C3-C5-O6 63°; C3-C5-O7-C8 -179°; C5-O7-C8-Br9 84°; hydrogen bond O4-H···O1 2.04 Å | 1.89
3: O1-C2-C3-O4 152°; C2-C3-O4-H12 113°; C2-C3-C5-O6 -112°; C3-C5-O7-C8 -175°; C5-O7-C8-Br9 82°; hydrogen bond O4-H···O6 2.07 Å | 2.95
4: O1-C2-C3-O4 155°; C2-C3-O4-H12 120°; C2-C3-C5-O6 -117°; C3-C5-O7-C8 179°; C5-O7-C8-Br9 -84°; hydrogen bond O4-H···O6 2.06 Å | 3.22
5: O1-C2-C3-O4 -4°; C2-C3-O4-H12 10°; C2-C3-C5-O6 -107°; C3-C5-O7-C8 -178°; C5-O7-C8-Br9 178°; hydrogen bond O4-H···O1 2.06 Å | 9.54

O=C[C@@H](O)C(=O)OCC(F)(F)F:

1: O1-C2-C3-O4 -2°; C2-C3-O4-H15 9°; C2-C3-C5-O6 -106°; C3-C5-O7-C8 -174°; C5-O7-C8-C9 104°; hydrogen bond O4-H···O1 2.06 Å | 0.00
2: O1-C2-C3-O4 1°; C2-C3-O4-H15 2°; C2-C3-C5-O6 64°; C3-C5-O7-C8 -179°; C5-O7-C8-C9 102°; hydrogen bond O4-H···O1 2.04 Å | 1.37
3: O1-C2-C3-O4 153°; C2-C3-O4-H15 114°; C2-C3-C5-O6 -113°; C3-C5-O7-C8 -175°; C5-O7-C8-C9 99°; hydrogen bond O4-H···O6 2.07 Å | 3.05
4: O1-C2-C3-O4 156°; C2-C3-O4-H15 115°; C2-C3-C5-O6 -113°; C3-C5-O7-C8 -179°; C5-O7-C8-C9 -178°; hydrogen bond O4-H···O6 2.07 Å | 3.86

O=C[C@@H](O)C(=O)OCF:

1: O1-C2-C3-O4 -3°; C2-C3-O4-H12 9°; C2-C3-C5-O6 -106°; C3-C5-O7-C8 -173°; C5-O7-C8-F9 84°; hydrogen bond O4-H···O1 2.06 Å | 0.00
2: O1-C2-C3-O4 0°; C2-C3-O4-H12 3°; C2-C3-C5-O6 64°; C3-C5-O7-C8 -179°; C5-O7-C8-F9 82°; hydrogen bond O4-H···O1 2.04 Å | 1.16
3: O1-C2-C3-O4 150°; C2-C3-O4-H12 117°; C2-C3-C5-O6 -116°; C3-C5-O7-C8 -176°; C5-O7-C8-F9 80°; hydrogen bond O4-H···O6 2.06 Å | 2.12
4: O1-C2-C3-O4 -4°; C2-C3-O4-H12 11°; C2-C3-C5-O6 -109°; C3-C5-O7-C8 -178°; C5-O7-C8-F9 175°; hydrogen bond O4-H···O1 2.07 Å | 7.17
5: O1-C2-C3-O4 -137°; C2-C3-O4-H12 81°; C2-C3-C5-O6 93°; C3-C5-O7-C8 179°; C5-O7-C8-F9 85° | 12.24

O=C[C@@H](O)C(=O)OC[N+](=O)[O-]:

1: O1-C2-C3-O4 -1°; C2-C3-O4-H14 7°; C2-C3-C5-O6 -102°; C3-C5-O7-C8 -168°; C5-O7-C8-N9 78°; hydrogen bond O4-H···O1 2.04 Å | 0.00
2: O1-C2-C3-O4 2°; C2-C3-O4-H14 1°; C2-C3-C5-O6 56°; C3-C5-O7-C8 -176°; C5-O7-C8-N9 78°; hydrogen bond O4-H···O1 2.04 Å | 4.10
3: O1-C2-C3-O4 160°; C2-C3-O4-H14 119°; C2-C3-C5-O6 -116°; C3-C5-O7-C8 176°; C5-O7-C8-N9 -79°; hydrogen bond O4-H···O6 2.09 Å | 6.39
4: O1-C2-C3-O4 -136°; C2-C3-O4-H14 99°; C2-C3-C5-O6 -101°; C3-C5-O7-C8 -177°; C5-O7-C8-N9 -80°; hydrogen bond O4-H···O6 2.18 Å | 6.85